Calculated positions (bohr) and forces (hartree/bohr, ±0.00018), one bond to hydrogen stretched or pressed. Atoms in the order of the SMILES, hydrogens last

molecule,bond,relaxed length (bohr),length (bohr),"force on H, away from its neighbour (hartree/bohr)",energy above the relaxed shape (hartree)
C=C[C@@H](NC(C)=O)O/C=C\c1ccc(C#N)cc1,C6–H24,2.050,2.664,-0.0913,0.0377
CC(C)(C)[C@@H](CO)CCCl,C3–H14,2.061,2.266,-0.0508,0.0058
C[S@@](=O)[C@@H](O)/C=C\N,C4–H12,2.070,2.692,-0.0795,0.0341

C=C[C@@H](NC(C)=O)O/C=C\c1ccc(C#N)cc1

C1: at (4.881, 5.765, -2.388); force (0.0003, 0.0003, -0.0002)
C2: at (3.363, 4.835, -0.616); force (-0.0005, -0.0003, 0.0001)
C3: at (0.657, 4.108, -1.030); force (0.0000, 0.0000, 0.0002)
N4: at (0.079, 3.674, -3.630); force (0.0003, -0.0004, -0.0019)
C5: at (-2.188, 4.349, -4.688); force (-0.0054, 0.0053, -0.0014)
C6: at (-2.543, 3.517, -7.386); force (-0.0472, 0.0472, -0.0344)
O7: at (-3.796, 5.500, -3.520); force (0.0006, -0.0005, 0.0015)
O8: at (0.265, 1.892, 0.471); force (-0.0003, -0.0002, 0.0002)
C9: at (-2.206, 1.246, 0.781); force (0.0005, 0.0010, -0.0005)
C10: at (-2.958, -0.909, 1.876); force (-0.0001, -0.0010, 0.0005)
C11: at (-1.441, -2.973, 2.899); force (-0.0001, 0.0004, -0.0003)
C12: at (-2.715, -5.068, 3.903); force (0.0004, -0.0008, 0.0003)
C13: at (-1.417, -7.104, 4.912); force (-0.0001, 0.0007, -0.0002)
C14: at (1.221, -7.081, 4.940); force (0.0001, -0.0002, -0.0001)
C15: at (2.586, -9.175, 5.984); force (-0.0004, 0.0005, -0.0002)
N16: at (3.686, -10.868, 6.829); force (0.0004, -0.0005, 0.0002)
C17: at (2.524, -5.012, 3.948); force (-0.0007, 0.0000, 0.0000)
C18: at (1.210, -2.983, 2.940); force (0.0002, -0.0006, 0.0004)
H19: at (6.802, 6.287, -1.941); force (-0.0001, 0.0000, -0.0001)
H20: at (4.242, 6.060, -4.306); force (0.0001, -0.0001, 0.0001)
H21: at (4.018, 4.588, 1.305); force (0.0000, 0.0000, -0.0001)
H22: at (-0.628, 5.585, -0.380); force (0.0000, -0.0001, -0.0001)
H23: at (1.281, 2.600, -4.635); force (0.0003, -0.0001, 0.0001)
H24: at (-4.240, 5.189, -8.579); force (0.0581, -0.0573, 0.0409)
H25: at (-0.769, 3.451, -8.426); force (-0.0026, 0.0032, -0.0024)
H26: at (-3.373, 1.633, -7.388); force (-0.0039, 0.0029, -0.0025)
H27: at (-3.565, 2.612, 0.092); force (-0.0001, -0.0001, 0.0000)
H28: at (-4.985, -1.129, 2.019); force (-0.0001, 0.0001, 0.0000)
H29: at (-4.758, -5.092, 3.889); force (-0.0002, 0.0001, 0.0000)
H30: at (-2.424, -8.704, 5.680); force (-0.0001, -0.0001, 0.0000)
H31: at (4.565, -5.004, 3.977); force (0.0004, 0.0000, 0.0000)
H32: at (2.237, -1.397, 2.185); force (0.0001, 0.0004, -0.0001)

CC(C)(C)[C@@H](CO)CCCl

C1: at (-1.807, 2.626, -3.056); force (0.0002, 0.0006, -0.0002)
C2: at (-1.796, 0.936, -0.709); force (-0.0021, 0.0014, -0.0004)
C3: at (-3.961, -0.960, -1.010); force (-0.0378, 0.0223, -0.0095)
C4: at (-2.306, 2.573, 1.615); force (-0.0002, 0.0002, 0.0002)
C5: at (0.757, -0.502, -0.557); force (-0.0003, -0.0008, 0.0001)
C6: at (3.072, 1.185, -0.246); force (0.0000, 0.0006, -0.0004)
O7: at (3.340, 1.899, 2.342); force (-0.0001, -0.0001, 0.0001)
C8: at (0.767, -2.597, 1.439); force (0.0001, -0.0001, 0.0001)
C9: at (3.243, -4.011, 1.684); force (0.0002, 0.0000, 0.0005)
Cl10: at (4.138, -5.519, -1.219); force (0.0000, -0.0001, -0.0001)
H11: at (-0.408, 4.132, -2.942); force (0.0000, -0.0001, 0.0000)
H12: at (-3.653, 3.520, -3.267); force (0.0003, -0.0002, 0.0001)
H13: at (-1.434, 1.527, -4.762); force (-0.0001, -0.0001, 0.0000)
H14: at (-5.884, 0.144, -1.479); force (0.0428, -0.0252, 0.0106)
H15: at (-4.279, -2.053, 0.705); force (-0.0016, 0.0010, -0.0002)
H16: at (-3.588, -2.275, -2.556); force (-0.0016, 0.0009, -0.0004)
H17: at (-2.321, 1.457, 3.347); force (0.0001, 0.0001, -0.0002)
H18: at (-0.885, 4.043, 1.831); force (0.0001, -0.0001, 0.0000)
H19: at (-4.154, 3.472, 1.429); force (0.0002, -0.0001, -0.0001)
H20: at (0.993, -1.418, -2.398); force (0.0001, 0.0001, 0.0000)
H21: at (2.912, 2.859, -1.440); force (0.0001, -0.0002, 0.0002)
H22: at (4.743, 0.140, -0.867); force (0.0000, -0.0001, 0.0000)
H23: at (4.794, 2.968, 2.483); force (0.0000, 0.0000, -0.0001)
H24: at (0.371, -1.794, 3.298); force (-0.0001, -0.0001, -0.0001)
H25: at (-0.712, -3.963, 1.018); force (-0.0002, 0.0000, 0.0000)
H26: at (4.792, -2.772, 2.202); force (-0.0001, 0.0000, 0.0000)
H27: at (3.093, -5.514, 3.074); force (0.0000, 0.0002, -0.0003)

C[S@@](=O)[C@@H](O)/C=C\N

C1: at (-3.387, -1.072, 0.843); force (0.0008, 0.0002, -0.0012)
S2: at (-1.050, -2.019, 3.102); force (0.0071, -0.0016, 0.0027)
O3: at (-0.640, -4.788, 2.670); force (-0.0011, 0.0011, -0.0004)
C4: at (1.783, -0.685, 1.495); force (0.0460, -0.0151, 0.0382)
O5: at (2.170, -2.197, -0.639); force (0.0009, 0.0061, 0.0101)
C6: at (1.577, 2.053, 0.936); force (0.0049, -0.0022, 0.0052)
C7: at (1.042, 3.105, -1.312); force (0.0000, -0.0007, -0.0020)
N8: at (0.437, 1.881, -3.532); force (0.0005, 0.0004, -0.0004)
H9: at (-2.834, -1.772, -1.007); force (-0.0004, 0.0002, -0.0002)
H10: at (-5.149, -1.939, 1.446); force (0.0001, -0.0002, 0.0002)
H11: at (-3.546, 0.976, 0.843); force (-0.0001, -0.0001, 0.0000)
H12: at (3.693, -1.133, 3.339); force (-0.0571, 0.0134, -0.0537)
H13: at (1.680, -3.895, -0.107); force (-0.0005, -0.0005, 0.0009)
H14: at (1.915, 3.311, 2.508); force (-0.0005, -0.0004, -0.0002)
H15: at (0.976, 5.147, -1.431); force (-0.0004, -0.0005, 0.0005)
H16: at (0.786, 2.864, -5.118); force (-0.0002, -0.0003, 0.0004)
H17: at (0.987, 0.059, -3.607); force (0.0000, 0.0003, -0.0002)